Relaxed molecules, calculated positions (Å). Atoms in the order of the SMILES, hydrogens last

CC(=O)OCC(=O)O/N=C/Oc1ccccc1

Positions:
C1 -4.061 0.392 3.157
C2 -2.877 0.738 2.311
O3 -2.201 1.727 2.405
O4 -2.646 -0.229 1.391
C5 -1.644 0.092 0.446
C6 -2.209 1.086 -0.552
O7 -3.323 1.512 -0.532
O8 -1.370 1.507 -1.539
N9 -0.098 0.876 -1.463
C10 0.650 1.404 -2.345
O11 1.914 1.009 -2.530
C12 2.380 -0.015 -1.695
C13 2.866 0.303 -0.438
C14 3.381 -0.717 0.354
C15 3.407 -2.025 -0.117
C16 2.917 -2.319 -1.385
C17 2.397 -1.308 -2.185
H18 -3.956 -0.616 3.554
H19 -4.951 0.413 2.531
H20 -4.155 1.111 3.961
H21 -1.375 -0.831 -0.057
H22 -0.760 0.507 0.923
H23 0.343 2.198 -3.012
H24 2.838 1.326 -0.093
H25 3.766 -0.486 1.337
H26 3.811 -2.814 0.501
H27 2.942 -3.334 -1.755
H28 2.013 -1.511 -3.174

Bonds of each atom but hydrogen, with their lengths:
C1: C2 1.496, H18 1.088, H19 1.088, H20 1.083
C2: C1 1.496, O3 1.202, O4 1.355
O3: C2 1.202
O4: C2 1.355, C5 1.414
C5: O4 1.414, C6 1.518, H21 1.085, H22 1.087
C6: C5 1.518, O7 1.193, O8 1.362
O7: C6 1.193
O8: C6 1.362, N9 1.422
N9: O8 1.422, C10 1.271
C10: N9 1.271, O11 1.337, H23 1.081
O11: C10 1.337, C12 1.401
C12: O11 1.401, C13 1.385, C17 1.383
C13: C12 1.385, C14 1.390, H24 1.080
C14: C13 1.390, C15 1.390, H25 1.081
C15: C14 1.390, C16 1.391, H26 1.081
C16: C15 1.391, C17 1.390, H27 1.081
C17: C12 1.383, C16 1.390, H28 1.080

N[C@H]1CC[C@@H]1c1ccco1

Positions:
N1 2.488 -0.783 0.644
C2 1.163 -1.048 0.146
C3 0.468 -2.333 0.618
C4 -0.879 -1.583 0.520
C5 -0.097 -0.260 0.632
C6 -0.558 0.912 -0.136
C7 -1.563 1.114 -1.026
C8 -1.451 2.475 -1.465
C9 -0.387 2.992 -0.809
O10 0.174 2.056 0.007
H11 2.838 0.097 0.290
H12 2.482 -0.721 1.653
H13 1.186 -1.017 -0.945
H14 0.611 -3.236 0.030
H15 0.725 -2.536 1.660
H16 -1.636 -1.783 1.272
H17 -1.315 -1.693 -0.471
H18 0.048 0.006 1.682
H19 -2.298 0.389 -1.327
H20 -2.080 2.993 -2.167
H21 0.080 3.960 -0.806

Bonds of each atom but hydrogen, with their lengths:
N1: C2 1.440, H11 1.011, H12 1.011
C2: N1 1.440, C3 1.535, C5 1.564, H13 1.092
C3: C2 1.535, C4 1.545, H14 1.087, H15 1.092
C4: C3 1.545, C5 1.541, H16 1.086, H17 1.088
C5: C2 1.564, C4 1.541, C6 1.475, H18 1.093
C6: C5 1.475, C7 1.358, O10 1.366
C7: C6 1.358, C8 1.434, H19 1.075
C8: C7 1.434, C9 1.353, H20 1.076
C9: C8 1.353, O10 1.363, H21 1.075
O10: C6 1.366, C9 1.363

FC(F)/C=C/C=C\C=C\Br

Positions:
F1 -1.853 0.184 -3.695
C2 -0.719 -0.307 -3.121
F3 -0.310 -1.339 -3.909
C4 -1.003 -0.788 -1.747
C5 -0.370 -0.287 -0.679
C6 -0.626 -0.738 0.673
C7 -0.022 -0.273 1.787
C8 0.991 0.762 1.836
C9 1.526 1.154 2.997
Br10 2.836 2.490 3.107
H11 0.043 0.470 -3.158
H12 -1.751 -1.565 -1.658
H13 0.369 0.490 -0.834
H14 -1.370 -1.517 0.785
H15 -0.311 -0.702 2.739
H16 1.323 1.231 0.921
H17 1.249 0.738 3.955

Bonds of each atom but hydrogen, with their lengths:
F1: C2 1.363
C2: F1 1.363, F3 1.361, C4 1.483, H11 1.089
F3: C2 1.361
C4: C2 1.483, C5 1.339, H12 1.082
C5: C4 1.339, C6 1.448, H13 1.083
C6: C5 1.448, C7 1.350, H14 1.083
C7: C6 1.350, C8 1.449, H15 1.083
C8: C7 1.449, C9 1.337, H16 1.080
C9: C8 1.337, Br10 1.874, H17 1.081
Br10: C9 1.874

C=C(/C=C\c1ccc(F)cc1)CC#N

Positions:
C1 -3.065 1.261 1.119
C2 -1.971 0.890 0.440
C3 -2.051 -0.199 -0.542
C4 -1.062 -0.962 -1.033
C5 0.342 -1.004 -0.577
C6 1.389 -0.712 -1.454
C7 2.710 -0.760 -1.028
C8 2.971 -1.124 0.282
F9 4.245 -1.176 0.699
C10 1.963 -1.438 1.175
C11 0.646 -1.377 0.734
C12 -0.686 1.669 0.626
C13 -0.193 2.216 -0.640
N14 0.190 2.644 -1.643
H15 -3.044 2.086 1.817
H16 -4.002 0.737 0.991
H17 -3.046 -0.369 -0.937
H18 -1.322 -1.653 -1.827
H19 1.166 -0.413 -2.469
H20 3.527 -0.517 -1.690
H21 2.212 -1.727 2.185
H22 -0.159 -1.623 1.413
H23 -0.865 2.499 1.310
H24 0.105 1.052 1.050

Bonds of each atom but hydrogen, with their lengths:
C1: C2 1.340, H15 1.081, H16 1.081
C2: C1 1.340, C3 1.469, C12 1.514
C3: C2 1.469, C4 1.342, H17 1.084
C4: C3 1.342, C5 1.477, H18 1.084
C5: C4 1.477, C6 1.397, C11 1.397
C6: C5 1.397, C7 1.389, H19 1.081
C7: C6 1.389, C8 1.384, H20 1.079
C8: C7 1.384, F9 1.342, C10 1.383
F9: C8 1.342
C10: C8 1.383, C11 1.390, H21 1.080
C11: C5 1.397, C10 1.390, H22 1.081
C12: C2 1.514, C13 1.465, H23 1.090, H24 1.089
C13: C12 1.465, N14 1.156
N14: C13 1.156

CSC[C@H](C)OC(=O)CCC(C)=O

Positions:
C1 -2.325 1.464 0.147
S2 -0.713 2.234 -0.074
C3 0.063 1.829 1.503
C4 0.110 0.354 1.859
C5 0.892 0.116 3.135
O6 0.738 -0.324 0.758
C7 0.412 -1.622 0.603
O8 -0.266 -2.240 1.380
C9 1.042 -2.195 -0.640
C10 1.158 -1.203 -1.785
C11 -0.184 -0.653 -2.217
C12 -0.165 0.368 -3.321
O13 -1.214 -1.028 -1.697
H14 -2.254 0.380 0.121
H15 -2.786 1.801 1.074
H16 -2.938 1.789 -0.690
H17 -0.447 2.360 2.307
H18 1.078 2.224 1.432
H19 -0.896 -0.047 1.965
H20 0.430 0.651 3.963
H21 0.905 -0.946 3.373
H22 1.917 0.471 3.020
H23 0.440 -3.056 -0.922
H24 2.033 -2.557 -0.364
H25 1.622 -1.678 -2.653
H26 1.795 -0.360 -1.516
H27 0.356 -0.028 -4.193
H28 0.376 1.250 -2.980
H29 -1.181 0.644 -3.589

Bonds of each atom but hydrogen, with their lengths:
C1: S2 1.800, H14 1.087, H15 1.089, H16 1.087
S2: C1 1.800, C3 1.804
C3: S2 1.804, C4 1.518, H17 1.090, H18 1.091
C4: C3 1.518, C5 1.515, O6 1.437, H19 1.088
C5: C4 1.515, H20 1.089, H21 1.088, H22 1.091
O6: C4 1.437, C7 1.347
C7: O6 1.347, O8 1.202, C9 1.507
O8: C7 1.202
C9: C7 1.507, C10 1.519, H23 1.088, H24 1.091
C10: C9 1.519, C11 1.513, H25 1.093, H26 1.090
C11: C10 1.513, C12 1.504, O13 1.213
C12: C11 1.504, H27 1.090, H28 1.089, H29 1.086
O13: C11 1.213

C=C[C@H](N/C=C/CC(=O)O)B(O)O

Positions:
C1 2.338 0.812 0.730
C2 1.186 1.285 0.252
C3 -0.137 1.154 0.953
N4 -1.234 0.953 0.031
C5 -1.443 -0.294 -0.529
C6 -0.595 -1.332 -0.508
C7 -0.914 -2.617 -1.218
C8 -0.021 -2.821 -2.412
O9 -0.368 -2.825 -3.564
O10 1.269 -2.992 -2.045
B11 -0.404 2.428 1.868
O12 -1.688 2.846 2.020
O13 0.597 3.076 2.516
H14 3.273 0.984 0.217
H15 2.370 0.216 1.634
H16 1.170 1.851 -0.674
H17 -0.062 0.299 1.649
H18 -2.075 1.445 0.280
H19 -2.388 -0.383 -1.051
H20 0.369 -1.259 -0.026
H21 -1.941 -2.621 -1.575
H22 -0.773 -3.468 -0.549
H23 1.769 -3.084 -2.866
H24 -1.758 3.611 2.596
H25 1.460 2.734 2.268

Bonds of each atom but hydrogen, with their lengths:
C1: C2 1.334, H14 1.080, H15 1.083
C2: C1 1.334, C3 1.503, H16 1.085
C3: C2 1.503, N4 1.447, B11 1.591, H17 1.105
N4: C3 1.447, C5 1.383, H18 1.006
C5: N4 1.383, C6 1.341, H19 1.083
C6: C5 1.341, C7 1.502, H20 1.080
C7: C6 1.502, C8 1.505, H21 1.087, H22 1.092
C8: C7 1.505, O9 1.203, O10 1.352
O9: C8 1.203
O10: C8 1.352, H23 0.966
B11: C3 1.591, O12 1.359, O13 1.357
O12: B11 1.359, H24 0.960
O13: B11 1.357, H25 0.961